Torsional energies, calculated (isolated molecules, the rest relaxed at each angle, atoms numbered as in the SMILES, hydrogens last, machine-learned potential, ±0.4 kJ/mol):

CO[C@@H]1N[C@@H]1Br:

C1-O2-C3-N4 angle (degrees): relative energy (kJ/mol)
0: 19.0
60: 30.5
120: 22.4
180: 2.7
240: 8.2
300: 7.8

CO/C=C(/C)[Si](C)(C)C:

C3-C4-Si6-C7 angle (degrees): relative energy (kJ/mol)
0: 3.1
60: 0.0
120: 3.1
180: 0.0
240: 3.1
300: 0.0

FC(F)(F)OC1=CCC1:

C2-O5-C6-C7 angle (degrees): relative energy (kJ/mol)
0: 0.0
60: 6.6
120: 6.0
180: 2.1
240: 6.0
300: 6.6

O=C/C=C/C=C/Cl:

C3-C4-C5-C6 angle (degrees): relative energy (kJ/mol)
0: 13.7
60: 18.2
120: 24.1
180: 0.0
240: 24.1
300: 18.2

O=C1C[C@@H](Cc2ccccc2)CO1:

C4-C5-C6-C7 angle (degrees): relative energy (kJ/mol)
0: 8.4
60: 1.0
120: 6.2
180: 8.3
240: 1.1
300: 6.3